## Computed geometry (isolated molecules, Å, at the energy minimum)

21
C9H10F2
C -0.58 0.83 -0.25
C 0.05 -0.42 -2.49
C 0.35 -0.00 -1.11
C 1.29 0.17 1.01
H 2.20 -1.05 -0.73
F -0.08 0.66 -3.31
H 0.93 -1.43 2.55
H -0.03 1.80 1.65
F -1.14 -1.09 -2.56
H 0.82 -1.07 -2.92
C -0.85 -0.91 1.56
H -2.09 -0.73 -0.17
H 1.02 2.20 0.27
H 2.25 0.38 1.49
C 0.46 -0.81 1.81
H -1.13 1.59 -0.82
C 0.43 1.42 0.75
C -1.55 -0.08 0.52
H -1.45 -1.62 2.12
C 1.42 -0.38 -0.40
H -2.31 0.54 1.01

Structure: FC(F)C1=C[C@@H]2C=CC[C@H]1C2

40
C15H16ClF2N3O2S
F -0.59 1.37 2.04
N -3.65 -0.87 -1.08
C 0.50 -0.67 1.87
H 1.14 -0.49 2.73
H -1.44 -1.33 3.71
H -0.60 0.16 4.18
C -1.84 -0.32 0.98
C 3.48 0.77 -0.09
H -2.42 0.14 -2.34
C 0.05 1.22 -1.81
H 1.30 2.48 -0.62
C -2.55 -0.17 -1.32
C 1.44 1.74 -1.40
C -0.86 -0.01 2.10
H -0.83 3.16 -1.69
C -1.60 0.12 -0.33
F 1.99 2.41 -2.49
H 3.22 -2.37 -0.54
H -2.30 0.22 3.69
C 2.34 0.66 -0.94
H -1.78 2.03 -2.67
C 3.94 -0.50 0.13
H 0.97 -0.28 0.98
C -1.34 -0.26 3.51
C 1.07 -1.33 -1.98
C 2.16 -0.68 -1.21
H 1.45 -2.08 -2.67
S 0.20 -0.13 -3.01
C -0.77 2.35 -2.41
H 0.35 -1.82 -1.31
H -0.27 2.71 -3.31
H 4.78 -0.86 0.70
Cl 0.34 -2.43 1.69
N -3.88 -1.32 0.14
H 3.90 1.68 0.31
O -0.46 0.80 -0.53
O -3.36 -1.60 2.30
H -4.19 -2.07 2.13
N 3.14 -1.37 -0.56
C -3.02 -1.07 1.12

Structure: C[C@@](F)(CCl)c1c(O[C@]2(C)SCc3[nH]ccc3[C@H]2F)cnnc1O

40
C15H16ClF2N3O2S
O 0.02 -0.57 0.52
C 2.28 1.26 -0.31
H -1.05 -1.73 -1.32
H -0.07 0.63 -1.45
C 2.72 1.54 -2.49
C -3.36 0.33 1.23
C 1.94 1.60 1.10
C 1.06 -2.38 1.81
C -1.98 -1.27 -1.66
N 2.50 2.18 -1.29
F -3.34 0.62 -1.54
C 2.66 0.19 -2.26
H 0.64 -3.11 1.12
C -2.15 0.11 -1.05
H -0.33 -0.43 3.25
Cl -1.10 2.65 -0.81
H 2.42 3.17 -1.17
H 2.79 -0.58 -3.00
F 1.52 -2.17 -1.01
H 3.06 -1.74 0.18
C -1.18 -0.25 2.62
H -1.26 1.20 -2.65
C 2.37 0.01 -0.88
H 0.41 -2.29 2.67
H -1.96 -1.19 -2.74
C -1.09 -0.27 1.22
C -2.21 0.07 0.47
H -5.14 0.74 1.40
H 2.91 2.10 -3.39
C -1.06 1.04 -1.59
C 2.14 -1.26 -0.15
N -2.30 0.04 3.26
O -4.54 0.61 0.66
H 2.63 2.33 1.52
H 0.93 2.01 1.17
H -2.82 -1.89 -1.37
C 1.24 -1.06 1.08
S 2.07 0.14 2.16
H 2.03 -2.73 2.15
N -3.40 0.31 2.56

Structure: C[C@](F)(CCl)c1c(O[C@]2(C)SCc3[nH]ccc3[C@@H]2F)cnnc1O

40
C15H16ClF2N3O2S
O -0.52 0.26 -0.61
C 2.78 2.03 0.62
H 2.90 -1.57 -1.80
O -3.26 -2.67 1.89
Cl 0.86 -2.07 2.02
C -1.32 -0.40 1.97
C -1.81 -1.54 -1.65
C 2.54 0.08 -0.48
H 3.97 -0.92 0.69
F 1.44 2.65 -2.31
H -1.51 1.58 1.12
H -0.46 1.85 -3.59
C 2.07 1.37 -0.42
H 2.67 3.06 0.93
N -2.65 -2.56 -1.53
H 4.38 1.22 1.95
N 3.50 -0.06 0.47
F -1.83 -1.02 3.10
H -2.93 1.01 2.02
C -1.37 -0.80 -0.55
H -1.46 -1.34 -2.65
H 0.32 2.56 -0.66
C -1.80 -1.15 0.73
C -2.71 -2.23 0.74
H 0.41 -0.06 3.13
C 3.66 1.12 1.16
H 1.49 -1.76 -0.76
H 0.69 0.19 1.39
N -3.10 -2.89 -0.34
H -1.66 0.63 -3.14
C -0.97 1.38 -2.76
H -3.82 -3.40 1.61
C 0.19 -0.42 2.14
H -1.47 1.52 2.90
C 2.07 -1.04 -1.34
S 1.07 -0.43 -2.72
C -1.84 1.03 2.00
H -1.54 2.13 -2.22
C 0.06 0.78 -1.82
C 0.96 1.90 -1.25

Structure: C[C@](F)(CCl)c1c(O[C@]2(C)SCc3[nH]ccc3[C@H]2F)cnnc1O

24
C10H11FN2
H 2.08 0.35 1.41
C -1.14 -0.39 0.60
C 2.76 1.84 0.02
N -3.23 -0.93 1.68
C 1.97 0.77 0.41
H -0.08 -1.57 -0.86
F -1.34 -2.25 2.03
C 0.92 0.74 -1.74
H -3.00 -0.26 2.40
H 1.61 2.21 -3.14
C 0.16 -0.93 -0.01
C 1.71 1.81 -2.14
N -2.74 -3.12 -0.84
C -2.45 -2.41 0.03
H 0.21 0.30 -2.44
H -3.85 -1.64 2.05
H 3.25 3.20 -1.57
H 3.48 2.26 0.71
C 1.04 0.20 -0.46
C -2.07 -1.48 1.11
H -0.90 0.25 1.45
H 0.67 -1.54 0.72
C 2.63 2.37 -1.26
H -1.68 0.21 -0.13

Structure: N#C[C@@](N)(F)CCc1ccccc1